## Bond lengths and angles of CC(=O)O[C@H]1C[C@H]1[S@@](C)=O (calculated, isolated molecules, atoms numbered as in the SMILES, hydrogens last)

{"bond": "C1-C2", "length_angstrom": 1.496}
{"bond": "C2=O3", "length_angstrom": 1.203}
{"bond": "C2-O4", "length_angstrom": 1.353}
{"bond": "O4-C5", "length_angstrom": 1.409}
{"bond": "C5-C6", "length_angstrom": 1.483}
{"bond": "C6-C7", "length_angstrom": 1.510}
{"bond": "C7-S8", "length_angstrom": 1.783}
{"bond": "S8-C9", "length_angstrom": 1.794}
{"bond": "S8=O10", "length_angstrom": 1.481}
{"bond": "C7-C5", "length_angstrom": 1.502}
{"bond": "C1-H11", "length_angstrom": 1.089}
{"bond": "C1-H12", "length_angstrom": 1.087}
{"bond": "C1-H13", "length_angstrom": 1.084}
{"bond": "C5-H14", "length_angstrom": 1.080}
{"bond": "C6-H15", "length_angstrom": 1.078}
{"bond": "C6-H16", "length_angstrom": 1.081}
{"bond": "C7-H17", "length_angstrom": 1.082}
{"bond": "C9-H18", "length_angstrom": 1.087}
{"bond": "C9-H19", "length_angstrom": 1.089}
{"bond": "C9-H20", "length_angstrom": 1.088}

{"angle": "C1-C2-O3", "value_degrees": 126.1}
{"angle": "C1-C2-O4", "value_degrees": 110.8}
{"angle": "O3-C2-O4", "value_degrees": 123.1}
{"angle": "C2-O4-C5", "value_degrees": 115.3}
{"angle": "O4-C5-C6", "value_degrees": 114.6}
{"angle": "O4-C5-C7", "value_degrees": 119.5}
{"angle": "C6-C5-C7", "value_degrees": 60.8}
{"angle": "C5-C6-C7", "value_degrees": 60.2}
{"angle": "C6-C7-S8", "value_degrees": 116.6}
{"angle": "C6-C7-C5", "value_degrees": 59.0}
{"angle": "S8-C7-C5", "value_degrees": 120.0}
{"angle": "C7-S8-C9", "value_degrees": 95.5}
{"angle": "C7-S8-O10", "value_degrees": 107.7}
{"angle": "C9-S8-O10", "value_degrees": 106.8}